Bond dissociation enthalpies of CC(C)c1c[nH]c2cc(C#N)ccc12, computed (gas phase, 298.15 K, machine-learned potential, ±2 kJ/mol)

bond: radicals formed; bond dissociation enthalpy (kJ/mol)
- C-C: methyl radical, [CH3] + C[CH]c1c[nH]c2cc(C#N)ccc12; 319
- C-C: isopropyl radical, C[CH]C + N#Cc1ccc2[c]c[nH]c2c1; 453
- C-C: CC(C)c1c[nH]c2c[c]ccc12 + [C]#N; 564
- C-H: [CH2]C(C)c1c[nH]c2cc(C#N)ccc12 + hydrogen atom, [H]; 424
- C-H: C[C](C)c1c[nH]c2cc(C#N)ccc12 + hydrogen atom, [H]; 404
- C-H: CC(C)c1[c][nH]c2cc(C#N)ccc12 + hydrogen atom, [H]; 500
- N-H: CC(C)C1=C[N]c2cc(C#N)ccc21 + hydrogen atom, [H]; 382
- C-H: CC(C)c1c[nH]c2[c]c(C#N)ccc12 + hydrogen atom, [H]; 481
- C-H: CC(C)c1c[nH]c2cc(C#N)[c]cc12 + hydrogen atom, [H]; 480
- C-H: CC(C)c1c[nH]c2cc(C#N)c[c]c12 + hydrogen atom, [H]; 471